Isomers (calculated, isolated molecules, 298.15 K)

C6H10O3S (±1.9 kJ/mol):

| isomer | relative enthalpy (kJ/mol) |
| --- | --- |
| C=CCC(=O)CS(C)(=O)=O | 136.1 |
| CS/C(O)=C/C(=O)CCO | 59.3 |
| CCCC(=O)OC(=O)CS | 2.8 |
| C[C@H](CC=O)OC(=O)CS | 42.1 |
| COCC(=O)C(=O)CSC | 151.6 |
| O=C(CS)C(=O)CCCO | 85.2 |
| C/C=C/C(=O)CS(C)(=O)=O | 118.4 |
| COC(=O)CC(=O)CSC | 40.7 |
| CCC(=O)OC(=O)CSC | 0.0 |
| O=C(/C=C(\O)CCO)CS | 64.2 |
| CSCC(=O)C(=O)CCO | 91.2 |
| CSCC(=O)COC(C)=O | 32.9 |

C8H12O (±0.8 kJ/mol):

| isomer | relative enthalpy (kJ/mol) |
| --- | --- |
| CC(=O)/C=C\CC1CC1 | 9.4 |
| CC(=O)/C=C/CC1CC1 | 0.0 |

C14H18O (±1 kJ/mol):

| isomer | relative enthalpy (kJ/mol) |
| --- | --- |
| CC(C)(C)[C@H](C=O)/C=C/c1ccccc1 | 0.0 |
| CC(C)(C)[C@H](C=O)/C=C\c1ccccc1 | 5.4 |

C13H22N5O2PS (±1.3 kJ/mol):

| isomer | relative enthalpy (kJ/mol) |
| --- | --- |
| C[P@](CNC(=O)CCS[C@]12CCC[C@@H]1CCN2)c1nnno1 | 47.0 |
| C[P@](CNC(=O)CCS[C@@]12CCC[C@@H]1CCN2)c1nnno1 | 12.9 |
| C[P@](CNC(=O)CCS[C@]12CCC[C@H]1CCN2)c1nnno1 | 0.0 |
| C[P@](CNC(=O)CCS[C@@]12CCC[C@H]1CCN2)c1nnno1 | 54.3 |

C18H16 (±3 kJ/mol):

| isomer | relative enthalpy (kJ/mol) |
| --- | --- |
| Cc1ccc2cccc(Cc3ccccc3)c2c1 | 0.0 |
| Cc1cccc2ccc(Cc3ccccc3)cc12 | 0.1 |

C6H9NO2Si (±0.8 kJ/mol):

| isomer | relative enthalpy (kJ/mol) |
| --- | --- |
| N#CCCC(=O)/C=C(\O)[SiH3] | 0.0 |
| N#CCCC(=O)/C=C(/O)[SiH3] | 15.8 |

C8H13F2NO (±0.9 kJ/mol):

| isomer | relative enthalpy (kJ/mol) |
| --- | --- |
| C=CO[C@H](/C=C\N(C)C)C(F)F | 16.9 |
| C=CO[C@H](/C=C/N(C)C)C(F)F | 0.0 |

C3H2N4O2 (±1.7 kJ/mol):

| isomer | relative enthalpy (kJ/mol) |
| --- | --- |
| O=[N+]([O-])c1cnncn1 | 210.0 |
| O=CC(=O)c1nnn[nH]1 | 0.0 |
| O=[N+]([O-])c1nccnn1 | 219.3 |
| O=[N+]([O-])c1ncncn1 | 107.4 |
| O=[N+]([O-])c1cnnnc1 | 277.5 |